Isomers of C8H9NO3 (computed, isolated molecules, 298.15 K, ±0.9 kJ/mol)

isomer                  ΔH relative to the lowest isomer listed (kJ/mol)
C#CC/C=N/C(=O)COC(C)=O  0.0
C#CC/C=N\C(=O)COC(C)=O  0.6